Reaction thermochemistry, computed (gas phase, 298.15 K, ±4 kJ/mol):

| reaction | reaction enthalpy (kJ/mol) | Gibbs energy of reaction (kJ/mol) | log10 K |
| --- | --- | --- | --- |
| C=CC(c1ccc(C(F)(F)F)cc1)S(C)=O + Cl (hydrogen chloride) = CC(Cl)C(c1ccc(C(F)(F)F)cc1)S(C)=O | -69.3 | -22.4 | 3.9 |
| C=CC(c1ccc(C(F)(F)F)cc1)S(C)=O + O (water) = CC(O)C(c1ccc(C(F)(F)F)cc1)S(C)=O | -61.9 | -10.7 | 1.9 |
| C=CC(c1ccc(C(F)(F)F)cc1)S(C)=O + BrBr (bromine) = CS(=O)C(c1ccc(C(F)(F)F)cc1)C(Br)CBr | -115.4 | -63.8 | 11.2 |
| C=CC(c1ccc(C(F)(F)F)cc1)S(C)=O + C (methane) = C=CC(c1ccc(C)cc1)S(C)=O + FC(F)F (fluoroform) | 19.7 | 8.9 | -1.6 |
| C=CC(c1ccc(C(F)(F)F)cc1)S(C)=O + ClCl (chlorine) = C=CC(Cl)(c1ccc(C(F)(F)F)cc1)S(C)=O + Cl (hydrogen chloride) | -113.2 | -107.7 | 18.9 |
| C=CC(c1ccc(C(F)(F)F)cc1)S(C)=O + Cl (hydrogen chloride) = CS(=O)C(CCCl)c1ccc(C(F)(F)F)cc1 | -70.6 | -23.5 | 4.1 |
| C=CC(c1ccc(C(F)(F)F)cc1)S(C)=O + ClCl (chlorine) = C=CC(c1ccc(C(F)(F)F)cc1)S(=O)CCl + Cl (hydrogen chloride) | -106.7 | -103.0 | 18.1 |
| C=CC(c1ccc(C(F)(F)F)cc1)S(C)=O + Br (hydrogen bromide) = CS(=O)C(CCBr)c1ccc(C(F)(F)F)cc1 | -80.1 | -32.0 | 5.6 |
| CCCOC(=O)OCC(C)=O + NO (hydroxylamine) = CCCOC(=O)OCC(C)=NO + O (water) | -45.1 | -37.2 | 6.5 |
| CCCOC(=O)OCC(C)=O + CN (methylamine) = CCCOC(=O)OCC(C)=NC + O (water) | -1.0 | 0.9 | -0.2 |
| CCCOC(=O)OCC(C)=O + O (water) = CC(=O)COC(=O)O + CCCO (1-propanol) | 22.1 | 14.0 | -2.4 |
| CCCOC(=O)OCC(C)=O + CO (methanol) = CCCOC(=O)OCC(C)(O)OC | -42.6 | 16.5 | -2.9 |
| CCCOC(=O)OCC(C)=O + O (water) = CCCOC(=O)OCC(C)(O)O | -32.6 | 18.4 | -3.2 |
| CCCOC(=O)OCC(C)=O + ClCl (chlorine) = CC(=O)COC(=O)OCC(C)Cl + Cl (hydrogen chloride) | -125.7 | -122.9 | 21.5 |
| CCCOC(=O)OCC(C)=O + C#N (hydrogen cyanide) = CCCOC(=O)OCC(C)(O)C#N | -50.2 | -0.2 | 0.0 |
| CCCOC(=O)OCC(C)=O + C (methane) = CC=O (acetaldehyde) + CCCOC(=O)OCC | 28.4 | 17.3 | -3.0 |
| CCCC(CO)C(=O)NCc1ccccc1 + ClCl (chlorine) = O=C(NCc1ccccc1)C(CO)CCCCl + Cl (hydrogen chloride) | -114.6 | -113.6 | 19.9 |
| CCCC(CO)C(=O)NCc1ccccc1 + O (water) = CCCC(CO)C(=O)O + NCc1ccccc1 (aminomethylbenzene) | 31.6 | 20.3 | -3.5 |
| CCCC(CO)C(=O)NCc1ccccc1 + C (methane) = CCCC(C)C(=O)NCc1ccccc1 + CO (methanol) | 28.3 | 18.9 | -3.3 |
| CCCC(CO)C(=O)NCc1ccccc1 + C (methane) = CC (ethane) + CCC(CO)C(=O)NCc1ccccc1 | 10.5 | 7.1 | -1.2 |
| CCCC(CO)C(=O)NCc1ccccc1 + ClCl (chlorine) = CCCC(CO)C(=O)NCc1cccc(Cl)c1 + Cl (hydrogen chloride) | -124.7 | -121.2 | 21.2 |
| CCCC(CO)C(=O)NCc1ccccc1 + ClCl (chlorine) = CCCC(CO)C(=O)NCc1ccccc1Cl + Cl (hydrogen chloride) | -121.3 | -116.6 | 20.4 |
| CCCC(CO)C(=O)NCc1ccccc1 + O[N+](=O)[O-] (nitric acid) = CCCC(CO)C(=O)NCc1ccccc1[N+](=O)[O-] + O (water) | -125.2 | -116.4 | 20.4 |
| CCCC(CO)C(=O)NCc1ccccc1 = CCCC(C=O)C(=O)NCc1ccccc1 + [H][H] (hydrogen) | 82.1 | 44.4 | -7.8 |